Reaction energies (calculated, isolated molecules, 298.15 K, ±3 kJ/mol):

| reaction | type | heat of reaction (kJ/mol) | Gibbs energy of reaction (kJ/mol) |
| --- | --- | --- | --- |
| OCCC1CCC1F + C (methane) → CC1CCC1F + CCO (ethanol) | exchange of groups with methane | 17 | 6 |
| OCCC1CCC1F → O=CCC1CCC1F + [H][H] (hydrogen) | loss of hydrogen from the alcohol | 76 | 36 |
| OCCC1CCC1F + ClCl (chlorine) → OC(Cl)CC1CCC1F + Cl (hydrogen chloride) | chlorination of a saturated carbon | -144 | -141 |
| OCCC1CCC1F + C (methane) → CCC1CCC1F + CO (methanol) | exchange of groups with methane | 29 | 18 |
| CC1CCCCC1Cl + ClCl (chlorine) → CC1(Cl)CCCCC1Cl + Cl (hydrogen chloride) | chlorination of a saturated carbon | -134 | -128 |
| CC1CCCCC1Cl + O (water) → CC1CCCCC1O + Cl (hydrogen chloride) | exchange of chlorine for hydroxyl | 25 | 27 |
| CC1CCCCC1Cl → CC1=CCCCC1 + Cl (hydrogen chloride) | loss of hydrogen chloride | 63 | 16 |
| CC1CCCCC1Cl + ClCl (chlorine) → CC1CCCC(Cl)C1Cl + Cl (hydrogen chloride) | chlorination of a saturated carbon | -127 | -124 |
| CCC1CCCC(F)N1 + ClCl (chlorine) → CCC1CCCC(F)(Cl)N1 + Cl (hydrogen chloride) | chlorination of a saturated carbon | -138 | -134 |
| CCC1CCCC(F)N1 + ClCl (chlorine) → CCC1NC(F)CCC1Cl + Cl (hydrogen chloride) | chlorination of a saturated carbon | -130 | -126 |
| CCC1CCCC(F)N1 + C (methane) → CC (ethane) + CC1CCCC(F)N1 | exchange of groups with methane | 9 | 6 |
| O=C(O)c1ncco1 + O[N+](=O)[O-] (nitric acid) → O=C(O)c1nc([N+](=O)[O-])co1 + O (water) | nitration of the aromatic ring with nitric acid | -92 | -87 |
| O=C(O)c1ncco1 + C (methane) → Cc1ncco1 + O=CO (formic acid) | exchange of groups with methane | 5 | -6 |
| O=C(O)c1ncco1 + CO (methanol) → COC(=O)c1ncco1 + O (water) | esterification with methanol | -18 | -14 |
| O=C(O)c1ncco1 + CN (methylamine) → CNC(=O)c1ncco1 + O (water) | condensation of the acid with methylamine | -46 | -46 |
| COC(CF)OC + C (methane) → CCF + COCOC | exchange of groups with methane | 15 | 8 |
| COC(CF)OC + ClCl (chlorine) → COC(CF)OCCl + Cl (hydrogen chloride) | chlorination of a saturated carbon | -128 | -124 |
| COC(CF)OC + ClCl (chlorine) → COC(OC)C(F)Cl + Cl (hydrogen chloride) | chlorination of a saturated carbon | -123 | -121 |
| COC(CF)OC + C (methane) → CF (fluoromethane) + COC(C)OC | exchange of groups with methane | 13 | 9 |
| CCCC(CS)N(C)C + ClCl (chlorine) → CN(C)C(CS)CCCCl + Cl (hydrogen chloride) | chlorination of a saturated carbon | -124 | -120 |
| CCCC(CS)N(C)C + C (methane) → CCCC (butane) + CN(C)CCS | exchange of groups with methane | 9 | 0 |
| CCCC(CS)N(C)C + ClCl (chlorine) → CC(Cl)CC(CS)N(C)C + Cl (hydrogen chloride) | chlorination of a saturated carbon | -138 | -136 |
| CCCC(CS)N(C)C + C (methane) → CC (ethane) + CCC(CS)N(C)C | exchange of groups with methane | 11 | 8 |